## Heats of reaction, computed (gas phase, 298.15 K, ±0.7 kcal/mol)

reaction,reaction enthalpy (kcal/mol),Gibbs energy of reaction (kcal/mol),log10 K
CCc1cnc(OC(C)=O)nc1 + chlorine (ClCl) = CCc1cnc(OC(C)=O)nc1Cl + hydrogen chloride (Cl),-31.0,-30.0,22.0
CCc1cnc(OC)nc1 + chlorine (ClCl) = CCc1cnc(OC)nc1Cl + hydrogen chloride (Cl),-31.8,-30.9,22.7
CCc1cnc(S(C)(=O)=O)nc1 + nitric acid (O[N+](=O)[O-]) = CCc1cnc(S(C)(=O)=O)nc1[N+](=O)[O-] + water (O),-24.4,-22.6,16.6
CCc1cnc(S)nc1 + nitric acid (O[N+](=O)[O-]) = CCc1cnc(S)nc1[N+](=O)[O-] + water (O),-25.9,-24.3,17.8
CCc1cnc(SC)nc1 + methane (C) = ethane (CC) + CSc1ncc(C)cn1,2.7,1.4,-1.0
CCc1cnc([N+](=O)[O-])nc1 + chlorine (ClCl) = CCc1cnc([N+](=O)[O-])nc1Cl + hydrogen chloride (Cl),-30.2,-29.2,21.4
CCc1cncnc1 + chlorine (ClCl) = CCc1cncnc1Cl + hydrogen chloride (Cl),-31.5,-30.6,22.5
CCc1ncc(-c2ccccc2)cn1 + chlorine (ClCl) = CCc1ncc(-c2ccccc2Cl)cn1 + hydrogen chloride (Cl),-27.8,-27.1,19.9
CCc1ncc(C#N)cn1 + water (O) = CCc1ncc(C(N)=O)cn1,-18.6,-7.3,5.4
CCc1ncc(C(C)(C)C)cn1 + chlorine (ClCl) = CC(Cl)c1ncc(C(C)(C)C)cn1 + hydrogen chloride (Cl),-29.0,-28.1,20.6
CCc1ncc(C(C)C)cn1 + chlorine (ClCl) = CC(C)c1cnc(CCCl)nc1 + hydrogen chloride (Cl),-28.7,-27.8,20.3
CCc1ncc(C(F)(F)F)cn1 + methane (C) = ethane (CC) + Cc1ncc(C(F)(F)F)cn1,2.6,1.3,-0.9